**Reaction thermochemistry (calculated, isolated molecules, 298.15 K, machine-learned potential, ±0.03 eV)**

reaction: type; ΔH (eV); Gibbs energy of reaction (eV); log10 K
C=C(C)c1ccncc1 + Cl (hydrogen chloride) -> CC(C)(Cl)c1ccncc1: addition of hydrogen chloride to the C=C bond; -0.596; -0.111; 1.9
N#CC(Cl)Cl + ClCl (chlorine) -> N#CC(Cl)(Cl)Cl + Cl (hydrogen chloride): chlorination of a saturated carbon; -0.856; -0.797; 13.5
CON1CCC(C)CC1 + ClCl (chlorine) -> CC1CCN(OCCl)CC1 + Cl (hydrogen chloride): chlorination of a saturated carbon; -1.420; -1.382; 23.4
C=Cc1csc(O)n1 + Cl (hydrogen chloride) -> CC(Cl)c1csc(O)n1: addition of hydrogen chloride to the C=C bond; -0.579; -0.120; 2.0